Conformers (computed, isolated molecules, atoms numbered as in the SMILES, hydrogens last, ±0.004 eV):

**CS[C@@H](Cl)C(=O)OB(O)[C@@H]1C[C@H](C)[C@@H]1S(=O)(=O)NC#C[Si](C)(C)C**

| conformer | shape | energy above the lowest (eV) |
| --- | --- | --- |
| 1 | C1-S2-C3-Cl4 -70°; S2-C3-C5-O6 -105°; C3-C5-O7-B8 -165°; C5-O7-B8-O9 -17°; O7-B8-O9-H29 6°; hydrogen bond O9-H···O6 1.86 Å; hydrogen bond N18-H···O9 2.00 Å | 0.000 |
| 2 | C1-S2-C3-Cl4 66°; S2-C3-C5-O6 -140°; C3-C5-O7-B8 147°; C5-O7-B8-O9 16°; O7-B8-O9-H29 1°; hydrogen bond O9-H···O6 1.93 Å | 0.070 |
| 3 | C1-S2-C3-Cl4 84°; S2-C3-C5-O6 128°; C3-C5-O7-B8 167°; C5-O7-B8-O9 10°; O7-B8-O9-H29 -4°; hydrogen bond O9-H···O6 1.90 Å | 0.252 |
| 4 | C1-S2-C3-Cl4 84°; S2-C3-C5-O6 128°; C3-C5-O7-B8 167°; C5-O7-B8-O9 11°; O7-B8-O9-H29 -4°; hydrogen bond O9-H···O6 1.90 Å | 0.253 |
| 5 | C1-S2-C3-Cl4 68°; S2-C3-C5-O6 -16°; C3-C5-O7-B8 169°; C5-O7-B8-O9 15°; O7-B8-O9-H29 -8°; hydrogen bond O9-H···O6 1.94 Å | 0.305 |

**CS[C@@H](Cl)C(=O)OB(O)[C@H]1C[C@@H](C)[C@@H]1S(=O)(=O)NC#C[Si](C)(C)C**

| conformer | shape | energy above the lowest (eV) |
| --- | --- | --- |
| 1 | C1-S2-C3-Cl4 171°; S2-C3-C5-O6 95°; C3-C5-O7-B8 148°; C5-O7-B8-O9 154°; O7-B8-O9-H29 -2° | 0.000 |
| 2 | C1-S2-C3-Cl4 -56°; S2-C3-C5-O6 107°; C3-C5-O7-B8 178°; C5-O7-B8-O9 1°; O7-B8-O9-H29 0°; hydrogen bond O9-H···O6 1.90 Å | 0.055 |
| 3 | C1-S2-C3-Cl4 -56°; S2-C3-C5-O6 108°; C3-C5-O7-B8 179°; C5-O7-B8-O9 2°; O7-B8-O9-H29 -1°; hydrogen bond O9-H···O6 1.89 Å | 0.097 |
| 4 | C1-S2-C3-Cl4 -58°; S2-C3-C5-O6 100°; C3-C5-O7-B8 149°; C5-O7-B8-O9 161°; O7-B8-O9-H29 -4° | 0.117 |
| 5 | C1-S2-C3-Cl4 71°; S2-C3-C5-O6 -93°; C3-C5-O7-B8 -152°; C5-O7-B8-O9 -174°; O7-B8-O9-H29 4° | 0.277 |

**CS[C@@H](Cl)C(=O)OB(O)[C@H]1C[C@@H](C)[C@H]1S(=O)(=O)NC#C[Si](C)(C)C**

| conformer | shape | energy above the lowest (eV) |
| --- | --- | --- |
| 1 | C1-S2-C3-Cl4 -180°; S2-C3-C5-O6 115°; C3-C5-O7-B8 167°; C5-O7-B8-O9 15°; O7-B8-O9-H29 -6°; hydrogen bond O9-H···O6 1.87 Å; hydrogen bond N18-H···O9 2.01 Å | 0.000 |
| 2 | C1-S2-C3-Cl4 -62°; S2-C3-C5-O6 -97°; C3-C5-O7-B8 166°; C5-O7-B8-O9 13°; O7-B8-O9-H29 -3°; hydrogen bond O9-H···O6 1.94 Å | 0.114 |
| 3 | C1-S2-C3-Cl4 -63°; S2-C3-C5-O6 78°; C3-C5-O7-B8 -180°; C5-O7-B8-O9 -3°; O7-B8-O9-H29 -3°; hydrogen bond O9-H···O6 1.89 Å | 0.199 |
| 4 | C1-S2-C3-Cl4 81°; S2-C3-C5-O6 82°; C3-C5-O7-B8 74°; C5-O7-B8-O9 -15°; O7-B8-O9-H29 174°; hydrogen bond N18-H···O6 2.10 Å | 0.377 |

**N/C=N/OC(=O)C[C@@H]1CO1**

| conformer | shape | energy above the lowest (eV) |
| --- | --- | --- |
| 1 | H11-N1-C2-N3 -14°; C2-N3-O4-C5 -180°; N3-O4-C5-O6 180°; O4-C5-C7-C8 -179°; C5-C7-C8-C9 -95° | 0.000 |
| 2 | H11-N1-C2-N3 -152°; C2-N3-O4-C5 -136°; N3-O4-C5-O6 8°; O4-C5-C7-C8 -141°; C5-C7-C8-C9 152° | 0.004 |
| 3 | H11-N1-C2-N3 -14°; C2-N3-O4-C5 -172°; N3-O4-C5-O6 1°; O4-C5-C7-C8 176°; C5-C7-C8-C9 -97° | 0.004 |
| 4 | H11-N1-C2-N3 -14°; C2-N3-O4-C5 -157°; N3-O4-C5-O6 4°; O4-C5-C7-C8 121°; C5-C7-C8-C9 -95° | 0.017 |

**CC(=O)Oc1c[nH]c2cc(C(C)=O)ccc12**

| conformer | shape | energy above the lowest (eV) |
| --- | --- | --- |
| 1 | C1-C2-O4-C5 180°; C2-O4-C5-C6 2°; C9-C10-C11-C12 -180° | 0.000 |
| 2 | C1-C2-O4-C5 180°; C2-O4-C5-C6 -3°; C9-C10-C11-C12 179° | 0.001 |
| 3 | C1-C2-O4-C5 180°; C2-O4-C5-C6 -2°; C9-C10-C11-C12 -1° | 0.022 |
| 4 | C1-C2-O4-C5 -179°; C2-O4-C5-C6 -121°; C9-C10-C11-C12 -179° | 0.066 |
| 5 | C1-C2-O4-C5 178°; C2-O4-C5-C6 121°; C9-C10-C11-C12 -1° | 0.094 |

**CC(=O)N[C@@H]1CCC[C@@H]2CCC[C@@H]2C1**

| conformer | shape | energy above the lowest (eV) |
| --- | --- | --- |
| 1 | C1-C2-N4-C5 -179°; C2-N4-C5-C6 -159° | 0.000 |
| 2 | C1-C2-N4-C5 175°; C2-N4-C5-C6 -78° | 0.019 |
| 3 | C1-C2-N4-C5 -176°; C2-N4-C5-C6 -157° | 0.063 |
| 4 | C1-C2-N4-C5 -179°; C2-N4-C5-C6 -163° | 0.074 |
| 5 | C1-C2-N4-C5 176°; C2-N4-C5-C6 -76° | 0.089 |